Electron affinities of radicals, computed (gas phase, 298.15 K, machine-learned potential, ±1.8 kJ/mol)

radical: anion | electron affinity (kJ/mol)
[O]CCSCF: [O-]CCSCF | 230
OCCSC[S]: OCCSC[S-] | 255